**Calculated proton affinities (isolated molecules, 298.15 K, machine-learned potential, ±2 kJ/mol)**

COC1CSCS1

ion formed	atom	proton affinity (kJ/mol)
COC1C[SH+]CS1	S	840.5
COC1CSC[SH+]1	S	830.2
C[OH+]C1CSCS1	O	821.2

C=CC(COC)SC=CC(=O)O

ion formed	atom	proton affinity (kJ/mol)
C=CC(COC)SC=CC(O)=[OH+]	O	879.6
C=CC(C[OH+]C)SC=CC(=O)O	O	868.1
C=CC(COC)[SH+]C=CC(=O)O	S	857.6

NC1CCCC(C(F)(F)F)C1

ion formed	atom	proton affinity (kJ/mol)
[NH3+]C1CCCC(C(F)(F)F)C1	N	908.0

CC#CCC(O)OC(C)=O

ion formed	atom	proton affinity (kJ/mol)
CC#CCC(O)OC(C)=[OH+]	O	844.5